# Reaction enthalpies from bond strengths, calculated (gas phase, 298.15 K, bond dissociation enthalpies in kJ/mol, ±1.9 kJ/mol)

CP(C)CC(=O)CO + [H][H] (hydrogen) → O (water) + CC(=O)CP(C)C
Broken: O-C in CP(C)CC(=O)CO 378.6, H-H in [H][H] (hydrogen) 435.4
Formed: O-H in O (water) 496.4, C-H in CC(=O)CP(C)C 402.9
ΔH = 814.0 - 899.3 = -85.3 kJ/mol

CSCC(=O)CC(=O)O + O (water) → O=C(O)CC(=O)O (malonic acid) + CSC (dimethyl sulfide)
Broken: C-C in CSCC(=O)CC(=O)O 327.8, O-H in O (water) 496.4
Formed: C-O in O=C(O)CC(=O)O (malonic acid) 458.5, C-H in CSC (dimethyl sulfide) 391.1
ΔH = 824.2 - 849.6 = -25.4 kJ/mol

CSCC(=O)CC(N)=O + Cl (hydrogen chloride) → CSCCl + NC(=O)CC=O
Broken: C-C in CSCC(=O)CC(N)=O 325.9, Cl-H in Cl (hydrogen chloride) 431.1
Formed: C-Cl in CSCCl 318.0, C-H in NC(=O)CC=O 377.2
ΔH = 757.0 - 695.2 = 61.8 kJ/mol

CSCC(=O)CN + S (hydrogen sulfide) → NS + CSCC(C)=O
Broken: N-C in CSCC(=O)CN 336.4, S-H in S (hydrogen sulfide) 380.5
Formed: N-S in NS 278.6, C-H in CSCC(C)=O 401.9
ΔH = 716.9 - 680.5 = 36.4 kJ/mol

CSCC(C)=O + [H][H] (hydrogen) → C (methane) + CSCC=O
Broken: C-C in CSCC(C)=O 356.8, H-H in [H][H] (hydrogen) 435.4
Formed: C-H in C (methane) 438.0, C-H in CSCC=O 376.7
ΔH = 792.2 - 814.7 = -22.5 kJ/mol